Calculated bonds broken and formed (gas phase, 298.15 K, bond dissociation enthalpies in kJ/mol, ±1.8 kJ/mol):

N#CC=CF + Br -> N#CC=CBr + F
Broken: C-F in N#CC=CF 523.4, Br-H in Br 364.7
Formed: C-Br in N#CC=CBr 338.3, F-H in F 570.3
ΔH = 888.1 - 908.6 = -20.5 kJ/mol